**Reaction energies (calculated, gas phase, 298.15 K, from a machine-learned potential, ±0.02 eV)**

reaction: type, reaction enthalpy (eV)
- ClCCCCBr + N = NCCCCCl + Br: exchange of bromine for amino, 0.266